**Computed torsional energies of C#CC[P@@H]CCl (isolated molecules, the rest relaxed at each angle, atoms numbered as in the SMILES, hydrogens last, machine-learned potential, ±0.4 kJ/mol)**

| C2-C3-P4-C5 angle (degrees) | relative energy (kJ/mol) |
| --- | --- |
| -150 | 7.5 |
| -120 | 12.9 |
| -90 | 9.7 |
| -60 | 0.8 |
| -30 | 2.5 |
| 0 | 10.9 |
| 30 | 10.9 |
| 60 | 3.5 |
| 90 | 5.8 |
| 120 | 14.0 |
| 150 | 13.7 |
| 180 | 7.3 |